Torsional energies, calculated (isolated molecules, the rest relaxed at each angle, atoms numbered as in the SMILES, hydrogens last, ±0.004 eV):

PCc1cccs1:

P1-C2-C3-C4 angle (degrees): relative energy (eV)
0: 0.030
30: 0.035
60: 0.027
90: 0.002
120: 0.006
150: 0.035
180: 0.064
210: 0.035
240: 0.006
270: 0.002
300: 0.027
330: 0.035

O=Cc1ccc(F)cc1:

O1-C2-C3-C4 angle (degrees): relative energy (eV)
0: 0.000
30: 0.071
60: 0.245
90: 0.360
120: 0.239
150: 0.066
180: 0.000
210: 0.066
240: 0.239
270: 0.360
300: 0.245
330: 0.071

C=CC[C@@H]1C=CCCC1:

C2-C3-C4-C5 angle (degrees): relative energy (eV)
0: 0.238
30: 0.118
60: 0.010
90: 0.101
120: 0.228
150: 0.124
180: 0.014
210: 0.072
240: 0.149
270: 0.054
300: 0.000
330: 0.122

N#C[C@@H]1CC[C@@H]1C(=O)O:

C5-C6-C7-O8 angle (degrees): relative energy (eV)
0: 0.003
30: 0.016
60: 0.090
90: 0.132
120: 0.103
150: 0.062
180: 0.046
210: 0.043
240: 0.065
270: 0.109
300: 0.104
330: 0.049